Enthalpies of isomers (computed, isolated molecules, 298.15 K):

C11H11ClO2 (±0.2 kcal/mol):

| isomer | ΔH relative to the lowest isomer listed (kcal/mol) |
| --- | --- |
| C=C(Cl)CO/C=C\Oc1ccccc1 | 0.0 |
| C=C(Cl)CO/C=C/Oc1ccccc1 | 1.0 |

C13H12N4 (±0.7 kcal/mol):

| isomer | ΔH relative to the lowest isomer listed (kcal/mol) |
| --- | --- |
| C[C@H](c1nc[nH]n1)c1cccc2ccncc12 | 0.0 |
| c1cc(NCn2cccn2)c2ccncc2c1 | 14.1 |
| Cc1ncc(N(C)c2ccccc2)c(C#N)n1 | 16.1 |
| C[C@H](c1nn[nH]n1)c1cccc2ccccc12 | 18.2 |

C9H13NO (±0.2 kcal/mol):

| isomer | ΔH relative to the lowest isomer listed (kcal/mol) |
| --- | --- |
| CC(=O)C/N=C/C=C/C1CC1 | 0.0 |
| CC(=O)C/N=C/C=C\C1CC1 | 0.2 |
| CC(=O)C/N=C\C=C\C1CC1 | 1.3 |
| CC(=O)C/N=C\C=C/C1CC1 | 4.0 |

C4H8ClNO3S (±0.5 kcal/mol):

| isomer | ΔH relative to the lowest isomer listed (kcal/mol) |
| --- | --- |
| CS(=O)(=O)CC(=O)NCCl | 0.0 |
| CS(=O)(=O)CNC(=O)CCl | 1.0 |
| CS(=O)(=O)CN(C=O)CCl | 8.4 |
| CC(=O)CS(=O)(=O)NCCl | 9.2 |
| CC(=O)CNS(=O)(=O)CCl | 13.1 |
| CS(=O)(=O)COC(=N)CCl | 21.6 |
| CS(=O)(=O)[C@H]1OCN[C@@H]1Cl | 21.6 |
| CS(=O)(=O)[C@H](CCCl)N=O | 65.9 |
| C[S@](=O)[C@H](Cl)CC[N+](=O)[O-] | 80.6 |